**Bond dissociation enthalpies of NC(=O)c1ccc2ccc(C(=O)O)nc2c1 (calculated, gas phase, 298.15 K, ±0.6 kcal/mol)**

| bond | radicals formed | bond dissociation enthalpy (kcal/mol) |
| --- | --- | --- |
| C-N | [NH2] (amino radical) + O=[C]c1ccc2ccc(C(=O)O)nc2c1 | 98.9 |
| C-C | N[C]=O + O=C(O)c1ccc2cc[c]cc2n1 | 100.5 |
| C-C | NC(=O)c1ccc2cc[c]nc2c1 + O=[C]O | 101.3 |
| C-O | NC(=O)c1ccc2ccc([C]=O)nc2c1 + [OH] (hydroxyl radical) | 112.5 |
| N-H | [NH]C(=O)c1ccc2ccc(C(=O)O)nc2c1 + [H] (hydrogen atom) | 111.0 |
| C-H | NC(=O)c1[c]cc2ccc(C(=O)O)nc2c1 + [H] (hydrogen atom) | 112.2 |
| C-H | NC(=O)c1c[c]c2ccc(C(=O)O)nc2c1 + [H] (hydrogen atom) | 113.5 |
| C-H | NC(=O)c1ccc2[c]cc(C(=O)O)nc2c1 + [H] (hydrogen atom) | 113.2 |
| C-H | NC(=O)c1ccc2c[c]c(C(=O)O)nc2c1 + [H] (hydrogen atom) | 116.1 |
| O-H | NC(=O)c1ccc2ccc(C([O])=O)nc2c1 + [H] (hydrogen atom) | 112.7 |
| C-H | NC(=O)c1[c]c2nc(C(=O)O)ccc2cc1 + [H] (hydrogen atom) | 113.1 |